**Tautomeric equilibria (computed, isolated molecules, 298.15 K, from a machine-learned potential, ±0.5 kcal/mol)**

tautomer A: tautomer B, ΔH (A to B) (kcal/mol), ΔG (A to B) (kcal/mol)
- CC(=O)OC1=CC(Cc2ccccc2)C1: C=C(O)OC1=CC(Cc2ccccc2)C1, 26.5, 26.7
- CC(=O)C(O)(OB(O)c1cccnc1)c1ccc(CN)cn1: C=C(O)C(O)(OB(O)c1cccnc1)c1ccc(CN)cn1, 8.9, 9.9
- NC(Cl)C(=O)NCC(F)(F)F: N=C(Cl)C(O)NCC(F)(F)F, 20.6, 21.2
- NC(Cl)C(=O)NCC(F)(F)F: NC(Cl)=C(O)NCC(F)(F)F, 21.2, 21.8
- NC(Cl)C(=O)NCC(F)(F)F: NC(Cl)C(O)=NCC(F)(F)F, 14.8, 15.2